Enthalpies of isomers of C12H16N2O2S2Si (computed, isolated molecules, 298.15 K, machine-learned potential, ±3 kJ/mol)

isomer                                ΔH relative to the lowest isomer listed (kJ/mol)
C[Si](C)(C)c1cnsc1NS(=O)(=O)c1ccccc1  0
C[Si](C)(CNS(=O)(=O)c1ccccc1)c1cncs1  4